Computed acidities of COP(=O)(OC)OCc1ccc(N)cc1 (isolated molecules, 298.15 K, from a machine-learned potential, ±0.03 eV):

ion formed,atom,deprotonation enthalpy (eV)
COP(=O)(OC)OCc1ccc([NH-])cc1,N,15.460